Calculated positions (Å), relaxed molecules. Atoms in the order of the SMILES, hydrogens last

CCC[C@@H](N)c1cccs1

Positions:
C1 0.216 0.368 -3.133
C2 0.496 -0.055 -1.699
C3 0.430 1.119 -0.736
C4 0.752 0.753 0.713
N5 0.683 1.970 1.521
C6 -0.204 -0.258 1.267
C7 -0.003 -1.598 1.447
C8 -1.159 -2.274 1.930
C9 -2.214 -1.427 2.106
S10 -1.810 0.188 1.699
H11 -0.773 0.819 -3.217
H12 0.945 1.105 -3.474
H13 0.256 -0.480 -3.815
H14 1.483 -0.522 -1.638
H15 -0.225 -0.815 -1.391
H16 -0.564 1.572 -0.760
H17 1.139 1.891 -1.056
H18 1.744 0.281 0.729
H19 1.336 2.660 1.171
H20 0.931 1.773 2.481
H21 0.940 -2.081 1.236
H22 -1.200 -3.331 2.142
H23 -3.198 -1.660 2.475

C4 [C@@H]: H18, N5, C6 clockwise seen from C3

C=C(C#N)CO/C=C/O

Positions:
C1 0.252 2.509 0.851
C2 -0.657 1.737 0.250
C3 -1.940 2.265 -0.120
N4 -2.987 2.649 -0.435
C5 -0.454 0.290 -0.098
O6 0.829 -0.099 0.314
C7 1.154 -1.402 0.056
C8 0.382 -2.318 -0.533
O9 0.767 -3.611 -0.765
H10 1.211 2.100 1.121
H11 0.036 3.543 1.070
H12 -0.571 0.153 -1.179
H13 -1.220 -0.317 0.399
H14 2.154 -1.629 0.398
H15 -0.618 -2.131 -0.887
H16 1.661 -3.739 -0.441

C7=C8 E: O6 and O9 on opposite sides

CCOCOCCCO

Positions:
C1 -0.332 -3.205 1.682
C2 -0.195 -2.397 0.416
O3 0.986 -1.609 0.524
C4 1.202 -0.804 -0.590
O5 0.267 0.237 -0.707
C6 0.382 1.198 0.343
C7 -0.626 2.301 0.109
C8 -0.438 3.014 -1.221
O9 -0.858 2.235 -2.326
H10 -1.219 -3.834 1.631
H11 0.540 -3.840 1.825
H12 -0.423 -2.546 2.543
H13 -0.109 -3.048 -0.459
H14 -1.060 -1.748 0.269
H15 2.209 -0.399 -0.475
H16 1.116 -1.379 -1.515
H17 0.218 0.710 1.304
H18 1.400 1.604 0.336
H19 -0.518 3.024 0.921
H20 -1.638 1.898 0.159
H21 0.613 3.308 -1.331
H22 -1.037 3.923 -1.246
H23 -0.483 1.358 -2.197

CO/C=C/CCC#N

Positions:
C1 -1.915 1.679 -1.220
O2 -1.525 2.027 0.096
C3 -0.480 1.335 0.599
C4 0.233 0.377 -0.001
C5 1.360 -0.314 0.702
C6 1.091 -1.813 0.906
C7 0.895 -2.498 -0.372
N8 0.742 -3.004 -1.400
H9 -2.762 2.311 -1.464
H10 -2.207 0.629 -1.272
H11 -1.103 1.861 -1.925
H12 -0.259 1.662 1.606
H13 0.008 0.058 -1.009
H14 2.287 -0.203 0.139
H15 1.520 0.136 1.683
H16 0.194 -1.953 1.507
H17 1.923 -2.288 1.425

C3=C4 E: O2 and C5 on opposite sides